**Electron affinities of radicals, computed (gas phase, 298.15 K, ±2 kJ/mol)**

radical,anion,electron affinity (kJ/mol)
[C]#CCC1CCCC1,[C-]#CCC1CCCC1,282
[C]#CCC1CCC(c2ccc(C)cc2)C1,[C-]#CCC1CCC(c2ccc(C)cc2)C1,305